Reaction energies, calculated (gas phase, 298.15 K, ±0.6 kcal/mol)

reaction: reaction enthalpy (kcal/mol), Gibbs energy of reaction (kcal/mol), log10 K
Cc1ccncc1S + ClCl (chlorine) -> Cc1cc(Cl)ncc1S + Cl (hydrogen chloride): -30.6, -30.2, 22.1
Cc1ccncc1[N+](=O)[O-] + 3 [H][H] (hydrogen) -> Cc1ccncc1N + 2 O (water): -113.0, -109.8, 80.5
Cc1cnccc1-c1ccccc1 + ClCl (chlorine) -> ClCc1cnccc1-c1ccccc1 + Cl (hydrogen chloride): -28.0, -26.8, 19.6
Cc1cnccc1Br + ClCl (chlorine) -> Cc1c(Br)ccnc1Cl + Cl (hydrogen chloride): -29.5, -29.4, 21.5
Cc1cnccc1C#N + ClCl (chlorine) -> Cc1c(C#N)ccnc1Cl + Cl (hydrogen chloride): -30.0, -29.2, 21.4
Cc1cnccc1C(C)(C)C + O[N+](=O)[O-] (nitric acid) -> Cc1cnc([N+](=O)[O-])cc1C(C)(C)C + O (water): -30.1, -28.7, 21.1
Cc1cnccc1C(C)C + O[N+](=O)[O-] (nitric acid) -> Cc1cncc([N+](=O)[O-])c1C(C)C + O (water): -24.4, -22.7, 16.7
Cc1cnccc1C=O + ClCl (chlorine) -> Cc1c(C=O)ccnc1Cl + Cl (hydrogen chloride): -29.0, -28.8, 21.1
Cc1cnccc1CN + ClCl (chlorine) -> Cc1cncc(Cl)c1CN + Cl (hydrogen chloride): -29.3, -28.4, 20.8
Cc1cnccc1Cc1ccccc1 + ClCl (chlorine) -> Cc1cnccc1C(Cl)c1ccccc1 + Cl (hydrogen chloride): -27.4, -26.6, 19.5
Cc1cnccc1O + ClCl (chlorine) -> Cc1cncc(Cl)c1O + Cl (hydrogen chloride): -30.1, -29.5, 21.7
Cc1cnccc1S + ClCl (chlorine) -> Cc1c(S)ccnc1Cl + Cl (hydrogen chloride): -30.6, -30.2, 22.2